Calculated bond lengths and angles of CN[C@H]1C[C@@]2(F)CC[C@]2(CC(N)=O)[C@@]1([N+](=O)[O-])S(C)(=O)=O (isolated molecules, atoms numbered as in the SMILES, hydrogens last)

bond,length (Å)
C1-N2,1.457
N2-C3,1.444
C3-C4,1.573
C4-C5,1.503
C5-F6,1.421
C5-C7,1.537
C7-C8,1.569
C8-C9,1.567
C9-C10,1.560
C10-C11,1.522
C11-N12,1.349
C11=O13,1.220
C9-C14,1.550
C14-N15,1.533
N15=O16,1.221
N15-O17,1.215
C14-S18,1.846
S18-C19,1.760
S18=O20,1.436
S18=O21,1.434
C14-C3,1.594
C9-C5,1.526

angle,value (degrees)
C1-N2-C3,112.1
N2-C3-C4,117.5
N2-C3-C14,114.6
C4-C3-C14,106.6
C3-C4-C5,98.7
C4-C5-F6,103.1
C4-C5-C7,144.8
C4-C5-C9,105.4
F6-C5-C7,102.9
F6-C5-C9,107.4
C7-C5-C9,89.1
C5-C7-C8,85.5
C7-C8-C9,86.5
C8-C9-C10,108.5